Computed conformers of CSc1cc(NC(=O)[C@H]2C[C@H](Cl)SC[C@@H]2CO)ccc1C#N (isolated molecules, atoms numbered as in the SMILES, hydrogens last, machine-learned potential, ±0.1 kcal/mol)

conformer,shape,ΔE (kcal/mol)
1,C1-S2-C3-C4 0°; C4-C5-N6-C7 -17°; C5-N6-C7-O8 4°; N6-C7-C9-C10 -51°; C14-C15-C16-O17 167°; C7 on C9 equatorial; Cl12 on C11 axial; C16 on C15 equatorial; hydrogen bond O17-H···O8 2.18 Å,0.00
2,C1-S2-C3-C4 -119°; C4-C5-N6-C7 -174°; C5-N6-C7-O8 -3°; N6-C7-C9-C10 168°; C14-C15-C16-O17 173°; hydrogen bond N6-H···O17 2.00 Å,0.32
3,C1-S2-C3-C4 121°; C4-C5-N6-C7 -172°; C5-N6-C7-O8 -4°; N6-C7-C9-C10 168°; C14-C15-C16-O17 173°; hydrogen bond N6-H···O17 2.00 Å,0.33
4,C1-S2-C3-C4 -1°; C4-C5-N6-C7 0°; C5-N6-C7-O8 2°; N6-C7-C9-C10 -66°; C14-C15-C16-O17 58°; C7 on C9 equatorial; Cl12 on C11 axial; C16 on C15 equatorial,0.95
5,C1-S2-C3-C4 -119°; C4-C5-N6-C7 180°; C5-N6-C7-O8 -2°; N6-C7-C9-C10 173°; C14-C15-C16-O17 173°; hydrogen bond N6-H···O17 2.01 Å,1.37